**Conformers, calculated (gas phase, atoms numbered as in the SMILES, hydrogens last, machine-learned potential, ±0.1 kcal/mol)**

O[C@H](c1nn[nH]n1)[C@]12CCN[C@H]1NC[C@H]1CCOC[C@@H]12:

conformer: shape | relative energy (kcal/mol)
1: H21-O1-C2-C3 3°; O1-C2-C3-N4 -14°; O1-C2-C8-C9 -178°; C2 on C8 axial; C9 on C8 equatorial; N11 on C12 axial; C16 on C15 equatorial; C19 on C20 equatorial; C14 on C15 equatorial; C8 on C20 equatorial; hydrogen bond O1-H···N4 2.06 Å | 0.00
2: H21-O1-C2-C3 -26°; O1-C2-C3-N4 174°; O1-C2-C8-C9 -177°; C2 on C8 axial; C9 on C8 equatorial; N11 on C12 axial; C16 on C15 equatorial; C19 on C20 equatorial; C14 on C15 equatorial; C8 on C20 equatorial; hydrogen bond O1-H···N7 2.18 Å | 0.47
3: H21-O1-C2-C3 54°; O1-C2-C3-N4 107°; O1-C2-C8-C9 61°; C2 on C8 axial; C9 on C8 equatorial; N11 on C12 axial; C16 on C15 equatorial; C19 on C20 equatorial; C14 on C15 equatorial; C8 on C20 equatorial | 2.30
4: H21-O1-C2-C3 -51°; O1-C2-C3-N4 -75°; O1-C2-C8-C9 61°; C2 on C8 axial; C9 on C8 equatorial; N11 on C12 axial; C16 on C15 equatorial; C19 on C20 equatorial; C14 on C15 equatorial; C8 on C20 equatorial | 2.44

O[C@H](c1nn[nH]n1)[C@]12CCN[C@H]1NC[C@@H]1CCOC[C@@H]12:

1: H21-O1-C2-C3 28°; O1-C2-C3-N4 -27°; O1-C2-C8-C9 60°; hydrogen bond O1-H···N4 2.14 Å | 0.00
2: H21-O1-C2-C3 33°; O1-C2-C3-N4 -36°; O1-C2-C8-C9 167°; hydrogen bond O1-H···N4 2.21 Å | 1.16
3: H21-O1-C2-C3 32°; O1-C2-C3-N4 -35°; O1-C2-C8-C9 162°; C2 on C8 equatorial; C9 on C8 axial; N11 on C12 equatorial; C16 on C15 equatorial; C19 on C20 axial; C14 on C15 axial; C8 on C20 equatorial; hydrogen bond O1-H···N4 2.24 Å | 2.29
4: H21-O1-C2-C3 -13°; O1-C2-C3-N4 171°; O1-C2-C8-C9 -67°; hydrogen bond O1-H···N7 2.15 Å | 2.35
5: H21-O1-C2-C3 -17°; O1-C2-C3-N4 9°; O1-C2-C8-C9 -68°; C2 on C8 equatorial; C9 on C8 axial; N11 on C12 equatorial; C16 on C15 equatorial; C19 on C20 axial; C14 on C15 axial; C8 on C20 equatorial; hydrogen bond O1-H···N4 2.08 Å | 3.20

O[C@H](c1nn[nH]n1)[C@]12CCN[C@@H]1NC[C@@H]1CCOC[C@H]12:

1: H21-O1-C2-C3 170°; O1-C2-C3-N4 117°; O1-C2-C8-C9 44°; hydrogen bond O1-H···N11 1.88 Å | 0.00
2: H21-O1-C2-C3 36°; O1-C2-C3-N4 -40°; O1-C2-C8-C9 46°; hydrogen bond O1-H···N4 2.26 Å; hydrogen bond N11-H···O1 2.16 Å | 1.21
3: H21-O1-C2-C3 47°; O1-C2-C3-N4 -50°; O1-C2-C8-C9 -77° | 1.95
4: H21-O1-C2-C3 -62°; O1-C2-C3-N4 -82°; O1-C2-C8-C9 42°; hydrogen bond N11-H···O1 2.17 Å | 2.18

O/C(=C\CF)Cc1cccs1:

1: H12-O1-C2-C3 3°; C2-C3-C4-F5 -8°; O1-C2-C6-C7 -175°; C2-C6-C7-C8 -93° | 0.00
2: H12-O1-C2-C3 163°; C2-C3-C4-F5 112°; O1-C2-C6-C7 51°; C2-C6-C7-C8 -106° | 0.74
3: H12-O1-C2-C3 12°; C2-C3-C4-F5 -33°; O1-C2-C6-C7 68°; C2-C6-C7-C8 -101° | 0.79
4: H12-O1-C2-C3 -4°; C2-C3-C4-F5 3°; O1-C2-C6-C7 -72°; C2-C6-C7-C8 -122° | 1.02
5: H12-O1-C2-C3 -1°; C2-C3-C4-F5 11°; O1-C2-C6-C7 68°; C2-C6-C7-C8 -76° | 1.05

C#CC[C@](O)(CCO)OC:

1: C2-C3-C4-O5 -172°; C3-C4-O5-H14 -161°; C3-C4-C6-C7 -176°; C4-C6-C7-O8 -63°; C6-C7-O8-H19 168°; hydrogen bond O5-H···O8 1.91 Å | 0.00
2: C2-C3-C4-O5 -163°; C3-C4-O5-H14 -172°; C3-C4-C6-C7 -64°; C4-C6-C7-O8 -67°; C6-C7-O8-H19 45°; hydrogen bond O8-H···O9 2.01 Å | 2.60
3: C2-C3-C4-O5 64°; C3-C4-O5-H14 51°; C3-C4-C6-C7 -55°; C4-C6-C7-O8 -63°; C6-C7-O8-H19 50°; hydrogen bond O8-H···O9 2.07 Å | 2.69
4: C2-C3-C4-O5 -50°; C3-C4-O5-H14 46°; C3-C4-C6-C7 -67°; C4-C6-C7-O8 74°; C6-C7-O8-H19 -178° | 2.96
5: C2-C3-C4-O5 -179°; C3-C4-O5-H14 -87°; C3-C4-C6-C7 52°; C4-C6-C7-O8 58°; C6-C7-O8-H19 -177°; hydrogen bond O5-H···O8 1.92 Å | 3.24

C=CCC/N=C/[Si](C)(C)C:

1: C1-C2-C3-C4 113°; C2-C3-C4-N5 -70°; C3-C4-N5-C6 108°; N5-C6-Si7-C8 -137° | 0.00
2: C1-C2-C3-C4 -112°; C2-C3-C4-N5 69°; C3-C4-N5-C6 -111°; N5-C6-Si7-C8 -52° | 0.22
3: C1-C2-C3-C4 117°; C2-C3-C4-N5 63°; C3-C4-N5-C6 -123°; N5-C6-Si7-C8 -48° | 0.28
4: C1-C2-C3-C4 -119°; C2-C3-C4-N5 -174°; C3-C4-N5-C6 -121°; N5-C6-Si7-C8 -158° | 0.49
5: C1-C2-C3-C4 -123°; C2-C3-C4-N5 -64°; C3-C4-N5-C6 -127°; N5-C6-Si7-C8 85° | 0.72